Reaction energies, computed (isolated molecules, 298.15 K, from a machine-learned potential, ±0.03 eV)

reaction	type	heat of reaction (eV)	ΔG (eV)
C=CN1CCC(Cl)C1 + BrBr = ClC1CCN(C(Br)CBr)C1	addition of bromine to the C=C bond	-1.300	-0.805
C=CN1CCC(N)C1 + ClCl = C=CN1CC(N)CC1Cl + Cl	chlorination of a saturated carbon	-1.547	-1.528